Reaction enthalpies from bond strengths (calculated, gas phase, 298.15 K, bond dissociation enthalpies in kJ/mol, ±3 kJ/mol):

CC(=O)Nc1ccc2cc(N(C)C)oc2c1 + ClCl -> Cl + CC(=O)Nc1ccc2c(Cl)c(N(C)C)oc2c1; broken H-C in CC(=O)Nc1ccc2cc(N(C)C)oc2c1 504, Cl-Cl in ClCl 242; formed H-Cl in Cl 431, C-Cl in CC(=O)Nc1ccc2c(Cl)c(N(C)C)oc2c1 416; ΔH 746 - 847 = -101 kJ/mol

CC(C)(C)c1c[nH]c2cc(CN)ccc12 + ClCl -> CC(C)(C)c1c[nH]c2cc(C(N)Cl)ccc12 + Cl; broken C-H in CC(C)(C)c1c[nH]c2cc(CN)ccc12 336, Cl-Cl in ClCl 242; formed C-Cl in CC(C)(C)c1c[nH]c2cc(C(N)Cl)ccc12 291, H-Cl in Cl 431; ΔH 578 - 722 = -144 kJ/mol